Computed conformers (isolated molecules, atoms numbered as in the SMILES, hydrogens last, ±0.4 kJ/mol)

**C/N=C(\CC(C)(C)C)c1ccc(C(F)(F)F)cc1**

{"conformer": "1", "shape": "N2-C3-C4-C5 95°; C3-C4-C5-C6 61°; N2-C3-C9-C10 149°; C11-C12-C13-F14 21°", "energy_above_the_lowest_kj_per_mol": 0.0}
{"conformer": "2", "shape": "N2-C3-C4-C5 -94°; C3-C4-C5-C6 -60°; N2-C3-C9-C10 -152°; C11-C12-C13-F14 86°", "energy_above_the_lowest_kj_per_mol": 0.1}
{"conformer": "3", "shape": "N2-C3-C4-C5 95°; C3-C4-C5-C6 -179°; N2-C3-C9-C10 -27°; C11-C12-C13-F14 113°", "energy_above_the_lowest_kj_per_mol": 0.3}

**C/N=C(/CC(C)(C)C)c1ccccc1**

{"conformer": "1", "shape": "N2-C3-C4-C5 -106°; C3-C4-C5-C6 51°; N2-C3-C9-C10 -124°", "energy_above_the_lowest_kj_per_mol": 0.0}
{"conformer": "2", "shape": "N2-C3-C4-C5 96°; C3-C4-C5-C6 63°; N2-C3-C9-C10 -57°", "energy_above_the_lowest_kj_per_mol": 0.6}
{"conformer": "3", "shape": "N2-C3-C4-C5 93°; C3-C4-C5-C6 178°; N2-C3-C9-C10 124°", "energy_above_the_lowest_kj_per_mol": 0.9}

**C/N=C(\CC(C)=O)CC(N)=O**

{"conformer": "1", "shape": "N2-C3-C4-C5 -87°; C3-C4-C5-C6 -152°; N2-C3-C8-C9 116°; C3-C8-C9-N10 -95°; C8-C9-N10-H22 15°", "energy_above_the_lowest_kj_per_mol": 0.0}
{"conformer": "2", "shape": "N2-C3-C4-C5 156°; C3-C4-C5-C6 146°; N2-C3-C8-C9 120°; C3-C8-C9-N10 -143°; C8-C9-N10-H22 -177°", "energy_above_the_lowest_kj_per_mol": 6.0}
{"conformer": "3", "shape": "N2-C3-C4-C5 150°; C3-C4-C5-C6 148°; N2-C3-C8-C9 122°; C3-C8-C9-N10 -138°; C8-C9-N10-H22 3°", "energy_above_the_lowest_kj_per_mol": 6.1}
{"conformer": "4", "shape": "N2-C3-C4-C5 99°; C3-C4-C5-C6 176°; N2-C3-C8-C9 102°; C3-C8-C9-N10 -93°; C8-C9-N10-H22 13°", "energy_above_the_lowest_kj_per_mol": 6.7}

**C/N=C(/CC(C)=O)C[C@@H]1CO1**

{"conformer": "1", "shape": "N2-C3-C4-C5 -116°; C3-C4-C5-C6 88°; N2-C3-C8-C9 67°; C3-C8-C9-C10 107°", "energy_above_the_lowest_kj_per_mol": 0.0}
{"conformer": "2", "shape": "N2-C3-C4-C5 111°; C3-C4-C5-C6 -175°; N2-C3-C8-C9 98°; C3-C8-C9-C10 144°", "energy_above_the_lowest_kj_per_mol": 0.5}
{"conformer": "3", "shape": "N2-C3-C4-C5 -98°; C3-C4-C5-C6 91°; N2-C3-C8-C9 -99°; C3-C8-C9-C10 146°", "energy_above_the_lowest_kj_per_mol": 0.5}
{"conformer": "4", "shape": "N2-C3-C4-C5 98°; C3-C4-C5-C6 -93°; N2-C3-C8-C9 97°; C3-C8-C9-C10 142°", "energy_above_the_lowest_kj_per_mol": 1.5}
{"conformer": "5", "shape": "N2-C3-C4-C5 -104°; C3-C4-C5-C6 89°; N2-C3-C8-C9 -101°; C3-C8-C9-C10 -97°", "energy_above_the_lowest_kj_per_mol": 2.1}